## Exchange of bromine for chlorine with Cl by substituent (calculated, isolated molecules, 298.15 K, ±0.5 kcal/mol)

substituent,molecule,product,reaction enthalpy (kcal/mol)
2-hydroxyethyl,CC(=O)CC(Br)CCCO,CC(=O)CC(Cl)CCCO + Br,0.1
dimethylphosphino,CC(=O)CC(Br)CP(C)C,CC(=O)CC(Cl)CP(C)C + Br,1.3
4-nitrophenyl,CC(=O)CC(Br)Cc1ccc([N+](=O)[O-])cc1,CC(=O)CC(Cl)Cc1ccc([N+](=O)[O-])cc1 + Br,1.8
H,CC(=O)CC(C)Br,CC(=O)CC(C)Cl + Br,1.8
chloromethyl,CC(=O)CC(Br)CCCl,CC(=O)CC(Cl)CCCl + Br,1.8
hydroxy,CC(=O)CC(Br)CO,CC(=O)CC(Cl)CO + Br,1.9